## Electron affinities of radicals, calculated (gas phase, 298.15 K, from a machine-learned potential, ±0.02 eV)

| radical | anion | electron affinity (eV) |
| --- | --- | --- |
| [C]#CC1C(=O)NC(=O)C1OC | [C-]#CC1C(=O)NC(=O)C1OC | 3.552 |
| C#C[C]1C(=O)NC(=O)C1OC | C#C[C-]1C(=O)NC(=O)C1OC | 2.689 |
| C#CC1[C](OC)C(=O)NC1=O | C#CC1C(=O)NC(=O)[C-]1OC | 1.942 |
| [C]#CC1C(=O)NC(=O)C1[SiH3] | [C-]#CC1C(=O)NC(=O)C1[SiH3] | 3.662 |
| C#C[C]1C(=O)NC(=O)C1[SiH3] | C#C[C-]1C(=O)NC(=O)C1[SiH3] | 2.489 |
| C#CC1C(=O)[N]C(=O)C1[SiH3] | C#CC1C(=O)[N-]C(=O)C1[SiH3] | 4.443 |
| C#CC1[C]([SiH3])C(=O)NC1=O | C#CC1C(=O)NC(=O)[C-]1[SiH3] | 2.817 |
| [C]#CC1C(=O)NC(=O)C1c1ccc(Cl)cc1 | [C-]#CC1C(=O)NC(=O)C1c1ccc(Cl)cc1 | 3.687 |
| C#C[C]1C(=O)NC(=O)C1c1ccc(Cl)cc1 | C#C[C-]1C(=O)NC(=O)C1c1ccc(Cl)cc1 | 2.733 |
| C#CC1[C](c2ccc(Cl)cc2)C(=O)NC1=O | C#CC1C(=O)NC(=O)[C-]1c1ccc(Cl)cc1 | 2.697 |
| [C]#CCC1C(=O)NC(=O)C1Br | [C-]#CCC1C(=O)NC(=O)C1Br | 3.568 |
| C#CCC1C(=O)[N]C(=O)C1Br | C#CCC1C(=O)[N-]C(=O)C1Br | 4.542 |
| C#CCC1[C](Br)C(=O)NC1=O | C#CCC1C(=O)NC(=O)[C-]1Br | 2.458 |
| [C]#CCC1C(=O)NC(=O)C1C(F)(F)F | [C-]#CCC1C(=O)NC(=O)C1C(F)(F)F | 3.623 |
| C#CC[C]1C(=O)NC(=O)C1C(F)(F)F | C#CC[C-]1C(=O)NC(=O)C1C(F)(F)F | 2.709 |
| C#CCC1C(=O)[N]C(=O)C1C(F)(F)F | C#CCC1C(=O)[N-]C(=O)C1C(F)(F)F | 4.577 |
| C#CCC1[C](C(F)(F)F)C(=O)NC1=O | C#CCC1C(=O)NC(=O)[C-]1C(F)(F)F | 3.095 |
| [C]#CCC1CC(=O)NC1=O | [C-]#CCC1CC(=O)NC1=O | 3.363 |
| C#CC[C]1CC(=O)NC1=O | C#CC[C-]1CC(=O)NC1=O | 2.195 |
| C#CCC1[CH]C(=O)NC1=O | C#CCC1[CH-]C(=O)NC1=O | 2.318 |
| C#CCC1CC(=O)[N]C1=O | C#CCC1CC(=O)[N-]C1=O | 4.229 |
| C=C(C)[C]1C(=O)NC(=O)C1c1ccc(N)cc1 | C=C(C)[C-]1C(=O)NC(=O)C1c1ccc(N)cc1 | 2.261 |
| C=C(C)C1[C](c2ccc(N)cc2)C(=O)NC1=O | C=C(C)C1C(=O)NC(=O)[C-]1c1ccc(N)cc1 | 2.138 |
| C=C(C)C1C(=O)NC(=O)C1c1ccc([NH])cc1 | C=C(C)C1C(=O)NC(=O)C1c1ccc([NH-])cc1 | 1.987 |
| C=C[C]1C(=O)NC(=O)C1C#N | C=C[C-]1C(=O)NC(=O)C1C#N | 2.727 |
| C=CC1C(=O)[N]C(=O)C1C#N | C=CC1C(=O)[N-]C(=O)C1C#N | 4.834 |
| C=CC1[C](C#N)C(=O)NC1=O | C=CC1C(=O)NC(=O)[C-]1C#N | 3.233 |